# Effects of one substituent (calculated, gas phase, 298.15 K, machine-learned potential, ±0.6 kcal/mol)

## Bond dissociation enthalpy

substituent,molecule,product,bond dissociation enthalpy (kcal/mol)
H,CSSCCCl,CS[S] + [CH2]CCl,58.8
2-oxopropyl,CC(=O)CCSSCCCl,CC(=O)CCS[S] + [CH2]CCl,59.4
acetyl,CC(=O)CSSCCCl,CC(=O)CS[S] + [CH2]CCl,60.0
bromo,ClCCSSCBr,[CH2]CCl + [S]SCBr,60.7
4-fluorophenyl,Fc1ccc(CSSCCCl)cc1,Fc1ccc(CS[S])cc1 + [CH2]CCl,60.8
4-methoxyphenyl,COc1ccc(CSSCCCl)cc1,COc1ccc(CS[S])cc1 + [CH2]CCl,61.2

substituent,molecule,product,bond dissociation enthalpy (kcal/mol)
trimethylsilyl,CC(C[Si](C)(C)C)OC(=O)COC(F)(F)F,[CH3] + C[Si](C)(C)C[CH]OC(=O)COC(F)(F)F,88.5
chloro,CC(CCl)OC(=O)COC(F)(F)F,[CH3] + O=C(COC(F)(F)F)O[CH]CCl,89.5
mercapto,CC(CS)OC(=O)COC(F)(F)F,[CH3] + O=C(COC(F)(F)F)O[CH]CS,89.8
2-hydroxyethyl,CC(CCCO)OC(=O)COC(F)(F)F,[CH3] + O=C(COC(F)(F)F)O[CH]CCCO,90.3
H,CC(C)OC(=O)COC(F)(F)F,[CH3] + C[CH]OC(=O)COC(F)(F)F,90.5
methoxy,COCC(C)OC(=O)COC(F)(F)F,COC[CH]OC(=O)COC(F)(F)F + [CH3],91.7

## Deprotonation enthalpy

substituent,molecule,product,deprotonation enthalpy (kcal/mol)
trifluoromethyl,O=[N+]([O-])c1cc2cccc(C(F)(F)F)c2[nH]1,O=[N+]([O-])c1cc2cccc(C(F)(F)F)c2[n-]1,326.5
acetoxy,CC(=O)Oc1cccc2cc([N+](=O)[O-])[nH]c12,CC(=O)Oc1cccc2cc([N+](=O)[O-])[n-]c12,326.5
fluoro,O=[N+]([O-])c1cc2cccc(F)c2[nH]1,O=[N+]([O-])c1cc2cccc(F)c2[n-]1,329.2
isopropyl,CC(C)c1cccc2cc([N+](=O)[O-])[nH]c12,CC(C)c1cccc2cc([N+](=O)[O-])[n-]c12,330.6
ethynyl,C#Cc1cccc2cc([N+](=O)[O-])[nH]c12,C#Cc1cccc2cc([N+](=O)[O-])[n-]c12,331.1
methyl,Cc1cccc2cc([N+](=O)[O-])[nH]c12,Cc1cccc2cc([N+](=O)[O-])[n-]c12,332.5
methoxycarbonyl,COC(=O)c1cccc2cc([N+](=O)[O-])[nH]c12,COC(=O)c1cccc2cc([N+](=O)[O-])[n-]c12,334.8
methoxy,COc1cccc2cc([N+](=O)[O-])[nH]c12,COc1cccc2cc([N+](=O)[O-])[n-]c12,335.4